# Conformers, computed (isolated molecules, atoms numbered as in the SMILES, hydrogens last, machine-learned potential, ±0.4 kJ/mol)

## CC(=O)NC(=N)Cc1ccc(C)cc1

{"conformer": "1", "shape": "C1-C2-N4-C5 -173°; C2-N4-C5-N6 -2°; N4-C5-C7-C8 -50°; C5-C7-C8-C9 -65°; hydrogen bond N6-H···O3 2.04 Å", "energy_above_the_lowest_kj_per_mol": 0.00}
{"conformer": "2", "shape": "C1-C2-N4-C5 179°; C2-N4-C5-N6 -180°; N4-C5-C7-C8 179°; C5-C7-C8-C9 89°", "energy_above_the_lowest_kj_per_mol": 0.08}
{"conformer": "3", "shape": "C1-C2-N4-C5 178°; C2-N4-C5-N6 0°; N4-C5-C7-C8 50°; C5-C7-C8-C9 65°; hydrogen bond N6-H···O3 2.04 Å", "energy_above_the_lowest_kj_per_mol": 0.09}
{"conformer": "4", "shape": "C1-C2-N4-C5 -178°; C2-N4-C5-N6 -1°; N4-C5-C7-C8 -51°; C5-C7-C8-C9 -64°; hydrogen bond N6-H···O3 2.04 Å", "energy_above_the_lowest_kj_per_mol": 0.34}
{"conformer": "5", "shape": "C1-C2-N4-C5 -180°; C2-N4-C5-N6 164°; N4-C5-C7-C8 -67°; C5-C7-C8-C9 -54°", "energy_above_the_lowest_kj_per_mol": 3.60}

## CCCc1cccc(NC(C)=O)c1

{"conformer": "1", "shape": "C1-C2-C3-C4 -180°; C2-C3-C4-C5 -90°; C7-C8-N9-C10 176°; C8-N9-C10-C11 -177°", "energy_above_the_lowest_kj_per_mol": 0.00}
{"conformer": "2", "shape": "C1-C2-C3-C4 -63°; C2-C3-C4-C5 -75°; C7-C8-N9-C10 176°; C8-N9-C10-C11 -178°", "energy_above_the_lowest_kj_per_mol": 0.45}
{"conformer": "3", "shape": "C1-C2-C3-C4 64°; C2-C3-C4-C5 75°; C7-C8-N9-C10 4°; C8-N9-C10-C11 177°", "energy_above_the_lowest_kj_per_mol": 0.81}
{"conformer": "4", "shape": "C1-C2-C3-C4 180°; C2-C3-C4-C5 -88°; C7-C8-N9-C10 2°; C8-N9-C10-C11 177°", "energy_above_the_lowest_kj_per_mol": 0.87}
{"conformer": "5", "shape": "C1-C2-C3-C4 63°; C2-C3-C4-C5 -103°; C7-C8-N9-C10 1°; C8-N9-C10-C11 178°", "energy_above_the_lowest_kj_per_mol": 1.03}